# Geometry, calculated (isolated molecules, Å, at the energy minimum)

## O=C(N[C@@H]1CO[C@H]2NCC[C@@H]2SC1)[C@H]1CCCCN[C@@H]1O, C14H25N3O3S

46
C14H25N3O3S
H 3.695 0.758 -2.139
H 0.856 -1.282 -1.064
C -0.374 1.780 -0.352
H 3.865 -3.547 -0.161
C 2.969 -1.794 -1.131
N 0.862 1.231 -0.378
C 2.895 -3.147 -0.447
C -1.960 0.137 0.560
H -2.364 0.212 -0.455
H 3.573 1.814 -0.730
C -2.142 2.600 1.229
C -1.210 1.444 0.873
C 3.129 0.954 -1.229
H -3.935 0.118 1.014
H -3.039 2.560 0.605
H -0.542 1.240 1.714
H 1.639 2.312 -1.927
O -0.969 -0.882 0.619
H -3.589 -0.614 3.374
H -2.979 3.592 2.936
H -1.443 -1.717 0.570
N 1.234 -3.048 -2.142
H 3.691 -1.836 -1.951
C 1.589 -1.680 -1.772
C -2.510 2.632 2.710
C -2.978 0.106 2.828
H -1.586 2.598 3.295
H 1.210 -3.115 -3.149
O 1.637 -0.860 -2.915
H -1.946 -0.061 3.145
H 2.945 -4.325 -2.258
S 3.396 -0.414 -0.066
H 0.008 0.382 -2.610
H 1.699 -4.849 -1.123
H 2.266 -3.082 0.443
O -0.809 2.473 -1.262
H -1.643 3.533 0.966
C 1.091 0.437 -2.738
C -3.437 1.517 3.179
H -3.564 1.589 4.262
N -3.067 -0.214 1.407
C 1.671 1.278 -1.579
H 1.298 0.948 -3.677
H 1.096 0.535 0.314
C 2.204 -3.977 -1.534
H -4.432 1.663 2.744

Rotational constants (GHz): 0.491, 0.170, 0.152

## C=C[C@@H](OC/C=C\c1ccco1)C(F)F, C11H12F2O2

27
C11H12F2O2
F -3.476 -2.186 -0.681
C 1.870 0.467 1.140
H -0.092 1.382 -0.706
C -0.131 -1.433 -1.692
C 0.672 0.827 1.865
C -1.282 -0.767 -1.701
O -2.105 1.041 -0.334
O 2.012 0.794 -0.177
H 0.379 -1.692 -2.609
H -1.504 -0.800 0.424
H 0.753 0.630 2.927
H 3.135 -0.590 2.559
H 3.473 0.491 -1.608
H -4.056 -0.343 -1.182
C -3.438 -0.851 -0.442
F -3.985 -0.648 0.780
H -1.268 1.515 2.141
C 2.976 -0.211 1.565
C -0.484 1.337 1.414
C 3.215 0.307 -0.582
H -1.058 2.731 -0.094
C 3.848 -0.318 0.440
C -0.866 1.663 0.003
H 0.331 -1.738 -0.762
C -2.003 -0.368 -0.450
H -1.730 -0.449 -2.636
H 4.814 -0.789 0.399

Rotational constants (GHz): 1.134, 0.319, 0.289

## O=C(N[C@@H]1CCC[C@@H]2NCNCC[C@@H]21)C1CCCCCCC1, C18H33N3O

55
C18H33N3O
H -1.259 -3.106 -3.763
O 1.058 0.513 -2.819
N 0.465 0.801 -0.660
H 0.537 -1.976 0.240
H 1.608 2.327 -1.399
C -0.543 -3.420 -2.998
H 3.486 2.086 0.150
C 2.552 0.676 1.486
H -0.943 2.901 -0.639
C -0.557 -1.034 -1.960
C -0.494 -4.508 -0.643
H -0.683 -5.532 -0.315
H 1.877 -0.180 1.421
C 0.684 2.343 1.957
H 2.714 2.509 2.593
H -2.465 1.322 2.263
H -0.740 -1.643 1.373
C -1.275 -4.258 -1.942
H -0.352 -3.975 1.422
H -1.736 -0.430 -0.272
H -2.241 -3.814 -1.699
H 1.650 3.666 0.650
H -1.931 -3.699 0.723
H -1.276 -0.729 -2.728
H -1.935 1.672 0.634
H 0.813 -1.815 -3.374
C -1.289 4.248 1.004
H 0.003 0.435 0.160
C 1.982 1.709 2.453
H -2.211 -1.946 -0.946
C 0.869 2.906 0.542
C 2.744 1.284 0.101
H 1.814 1.263 3.437
C -0.858 -3.595 0.531
H -1.879 3.547 2.854
C -0.374 3.604 -0.031
H -0.705 4.942 1.614
H 0.467 3.198 2.612
C 0.398 0.158 -1.851
C 1.432 1.862 -0.430
H -0.047 4.387 -0.718
H 3.502 0.299 1.867
C -0.536 -2.106 0.405
C 0.250 -2.206 -2.528
N -0.404 1.360 2.030
H -2.032 4.847 0.473
H 0.168 -4.078 -3.505
N -1.986 3.294 1.885
H 0.996 -2.517 -1.792
H 0.580 -4.452 -0.837
H -0.432 1.008 2.979
H 3.113 0.541 -0.608
C -1.333 -1.359 -0.680
C -1.740 1.890 1.682
H -1.508 -5.219 -2.404

Rotational constants (GHz): 0.470, 0.173, 0.166

## O=C(N[C@@H]1CCC[C@H]2NCNCC[C@@H]21)C1CCCCCCC1, C18H33N3O

55
C18H33N3O
H 1.557 3.717 -0.218
C -3.129 -2.859 -1.489
H 3.593 3.246 -1.445
C -1.841 -1.093 0.918
H 1.321 3.508 -2.711
C 2.532 1.743 -2.573
N 3.475 2.319 1.067
H -0.824 -3.528 -0.183
H -1.477 -0.204 1.438
C -1.326 0.540 -0.864
H -0.474 2.833 -1.245
H 4.445 2.302 0.782
H 0.947 0.496 1.739
C 0.512 2.576 1.271
C -1.161 -2.307 1.555
H 2.396 0.657 -2.544
C 1.304 2.665 -0.051
C 1.174 2.435 -2.566
C 2.641 1.918 -0.064
H -2.915 -1.107 1.091
H 0.613 3.514 1.815
H 0.647 0.118 -1.081
O -2.221 1.370 -0.828
C 0.437 2.236 -1.244
C -1.584 -0.933 -0.597
H -3.618 -0.783 -1.195
C -3.679 -3.417 -0.167
H 3.346 0.403 1.934
N 2.124 1.780 2.973
H -2.565 -5.204 0.203
C -1.273 -3.631 0.807
H 2.142 1.255 3.838
H -0.654 -4.363 1.331
H 2.448 0.832 -0.004
N -0.025 0.864 -1.096
H 4.325 1.644 -1.372
H -3.892 -2.976 -2.260
H 4.181 1.652 2.893
C -2.673 -4.219 0.665
H -0.685 -1.496 -0.870
C 3.370 2.177 -1.376
H -4.518 -4.080 -0.383
C 3.332 1.470 2.235
C 0.893 1.471 2.250
H 0.550 2.078 -3.386
H -3.092 -4.394 1.659
H 0.097 1.394 2.991
H -2.516 -1.088 -2.513
H -0.546 2.461 1.025
H -2.280 -3.464 -1.822
H -4.098 -2.601 0.422
H -1.550 -2.432 2.569
H -0.096 -2.078 1.665
H 3.058 1.960 -3.503
C -2.750 -1.378 -1.485

Rotational constants (GHz): 0.451, 0.162, 0.140

## O=COCc1ccncc1, C7H7NO2

17
C7H7NO2
C -1.229 1.022 -0.040
H -0.471 -1.030 1.621
H 1.118 1.721 -1.258
H -1.849 0.888 0.843
C 0.349 -0.617 1.050
C 1.633 -1.134 1.179
H 1.825 -1.948 1.866
H -1.160 2.076 -0.292
O -2.647 -1.246 0.145
C 2.472 0.320 -0.357
C 1.228 0.906 -0.556
N 2.688 -0.686 0.494
H -2.991 -1.087 -1.852
O -1.889 0.423 -1.177
H 3.336 0.676 -0.902
C 0.135 0.429 0.160
C -2.547 -0.714 -0.925

Rotational constants (GHz): 3.056, 0.886, 0.754

## C=C[C@@H](CF)C[C@H](C=C)C(C)(C)C, C12H21F

34
C12H21F
H 1.521 -0.848 2.184
H 2.495 0.530 2.681
C -1.664 -1.113 -0.501
C 0.169 1.066 -1.346
H 2.860 2.454 1.282
H -1.006 2.796 -1.083
H 3.661 0.246 0.463
H -2.199 -2.921 0.640
H 0.427 -1.521 -0.348
F -2.792 -0.408 1.481
H -1.618 -0.859 -1.564
H -2.541 0.825 -0.086
C -2.741 -0.229 0.099
C -0.293 -0.865 0.145
C 1.892 2.286 0.808
H -3.722 -0.487 -0.298
H 2.807 0.516 -1.052
H -1.988 -3.070 -2.415
H -0.493 1.211 0.655
H 1.133 2.805 1.397
H -2.411 -4.439 -1.249
H -0.352 -1.182 1.186
H -0.457 2.447 -2.813
H 2.543 -0.973 -0.136
C -0.466 2.157 -1.772
H 0.697 0.453 -2.070
C -2.034 -2.561 -0.370
C -2.152 -3.401 -1.397
H 1.915 2.735 -0.184
H 0.733 0.636 2.729
C 2.708 0.101 -0.049
C 0.198 0.587 0.077
C 1.579 0.239 2.165
C 1.593 0.788 0.738

Rotational constants (GHz): 1.053, 0.456, 0.445